Calculated conformers (isolated molecules, atoms numbered as in the SMILES, hydrogens last, from a machine-learned potential, ±0.4 kJ/mol)

**N#CCC(N)N**

| conformer | shape | ΔE (kJ/mol) |
| --- | --- | --- |
| 1 | C2-C3-C4-N5 179°; C3-C4-N5-H10 -166°; C3-C4-N6-H12 177° | 0.0 |
| 2 | C2-C3-C4-N5 -65°; C3-C4-N5-H10 177°; C3-C4-N6-H12 -57° | 0.7 |
| 3 | C2-C3-C4-N5 179°; C3-C4-N5-H10 179°; C3-C4-N6-H12 64° | 3.1 |
| 4 | C2-C3-C4-N5 65°; C3-C4-N5-H10 -179°; C3-C4-N6-H12 -170° | 5.8 |
| 5 | C2-C3-C4-N5 172°; C3-C4-N5-H10 -64°; C3-C4-N6-H12 165° | 7.1 |

13
N#CCC(N)N conformer 1, 0.0 kJ/mol
N -2.301 -2.065 0.038
C -1.439 -1.444 -0.418
C -0.335 -0.629 -0.921
C 0.440 0.029 0.221
N 1.528 0.786 -0.357
N -0.480 0.877 0.972
H -0.740 0.149 -1.569
H 0.340 -1.250 -1.505
H 0.890 -0.763 0.829
H 2.198 1.043 0.354
H 1.162 1.647 -0.747
H -0.005 1.282 1.768
H -1.259 0.339 1.335

13
N#CCC(N)N conformer 2, 0.7 kJ/mol
N -1.618 -2.042 -0.783
C -1.183 -1.332 0.019
C -0.582 -0.389 0.960
C 0.459 0.493 0.246
N 1.541 -0.354 -0.199
N -0.084 1.311 -0.829
H -0.106 -0.945 1.766
H -1.372 0.231 1.381
H 0.855 1.177 0.996
H 2.210 0.207 -0.708
H 1.195 -1.054 -0.846
H -0.544 0.729 -1.520
H -0.771 1.969 -0.482

13
N#CCC(N)N conformer 3, 3.1 kJ/mol
N 2.988 0.629 -0.248
C 1.996 0.314 0.255
C 0.716 -0.089 0.831
C -0.312 -0.421 -0.264
N -1.527 -0.820 0.409
N -0.528 0.643 -1.233
H 0.339 0.729 1.448
H 0.864 -0.954 1.474
H 0.058 -1.281 -0.823
H -2.233 -1.032 -0.284
H -1.888 -0.053 0.964
H 0.316 0.831 -1.762
H -0.788 1.504 -0.767

13
N#CCC(N)N conformer 4, 5.8 kJ/mol
N 2.324 0.926 -1.415
C 1.705 0.159 -0.813
C 0.928 -0.793 -0.018
C -0.426 -0.212 0.392
N -1.224 -0.006 -0.814
N -0.216 1.012 1.125
H 0.790 -1.703 -0.601
H 1.496 -1.038 0.877
H -0.878 -0.925 1.088
H -2.122 0.393 -0.574
H -1.403 -0.881 -1.292
H -1.075 1.328 1.552
H 0.100 1.739 0.493

**C=C(CO/C=C/CF)c1ccco1**

| conformer | shape | ΔE (kJ/mol) |
| --- | --- | --- |
| 1 | C1-C2-C3-O4 -116°; C2-C3-O4-C5 -179°; C3-O4-C5-C6 1°; C5-C6-C7-F8 112°; C1-C2-C9-C10 180° | 0.0 |
| 2 | C1-C2-C3-O4 -2°; C2-C3-O4-C5 180°; C3-O4-C5-C6 -1°; C5-C6-C7-F8 -112°; C1-C2-C9-C10 178° | 1.0 |
| 3 | C1-C2-C3-O4 10°; C2-C3-O4-C5 82°; C3-O4-C5-C6 -7°; C5-C6-C7-F8 -112°; C1-C2-C9-C10 -178° | 2.2 |
| 4 | C1-C2-C3-O4 124°; C2-C3-O4-C5 -66°; C3-O4-C5-C6 171°; C5-C6-C7-F8 -112°; C1-C2-C9-C10 -178° | 4.2 |
| 5 | C1-C2-C3-O4 -118°; C2-C3-O4-C5 -179°; C3-O4-C5-C6 0°; C5-C6-C7-F8 0°; C1-C2-C9-C10 178° | 7.1 |